Relaxed molecules: computed positions (Å); atoms in the order of the SMILES, hydrogens last

C=C/C=C(/CC(C)=O)C(=O)c1ccc(Cl)cc1

Bonds of each atom but hydrogen, with their lengths:
C1: C2 1.340, H18 1.081, H19 1.080
C2: C1 1.340, C3 1.453, H20 1.081
C3: C2 1.453, C4 1.346, H21 1.087
C4: C3 1.346, C5 1.496, C9 1.497
C5: C4 1.496, C6 1.519, H22 1.092, H23 1.092
C6: C5 1.519, C7 1.505, O8 1.211
C7: C6 1.505, H24 1.088, H25 1.086, H26 1.091
O8: C6 1.211
C9: C4 1.497, O10 1.220, C11 1.487
O10: C9 1.220
C11: C9 1.487, C12 1.395, C17 1.394
C12: C11 1.395, C13 1.389, H27 1.079
C13: C12 1.389, C14 1.388, H28 1.079
C14: C13 1.388, Cl15 1.730, C16 1.392
Cl15: C14 1.730
C16: C14 1.392, C17 1.387, H29 1.079
C17: C11 1.394, C16 1.387, H30 1.081

Double bonds: C1=C2, C3=C4, C6=O8, C9=O10
Aromatic bonds: C11:C12, C11:C17, C12:C13, C13:C14, C14:C16, C16:C17

Angles: C1–C2–C3 122°, C2–C3–C4 128°, C3–C4–C5 122°, C3–C4–C9 124°, C5–C4–C9 114°, C4–C5–C6 112°, C5–C6–C7 116°, C5–C6–O8 121°, C7–C6–O8 122°, C4–C9–O10 119°, C4–C9–C11 121°, O10–C9–C11 121°, C9–C11–C12 122°, C9–C11–C17 119°, C12–C11–C17 120°, C11–C12–C13 120°, C12–C13–C14 119°, C13–C14–Cl15 119°, C13–C14–C16 122°, Cl15–C14–C16 119°, C14–C16–C17 119°, C11–C17–C16 121°

atom x y z
C1 2.479 0.958 2.740
C2 1.611 0.981 1.719
C3 0.214 0.620 1.889
C4 -0.745 0.575 0.946
C5 -2.175 0.299 1.290
C6 -2.703 -0.938 0.585
C7 -4.184 -1.184 0.688
O8 -1.967 -1.673 -0.035
C9 -0.530 0.910 -0.497
O10 -1.330 1.645 -1.053
C11 0.616 0.333 -1.249
C12 1.185 -0.889 -0.889
C13 2.223 -1.424 -1.642
C14 2.693 -0.720 -2.742
Cl15 3.996 -1.374 -3.673
C16 2.136 0.499 -3.118
C17 1.086 1.013 -2.372
H18 2.167 0.658 3.731
H19 3.513 1.237 2.604
H20 1.952 1.288 0.740
H21 -0.083 0.400 2.911
H22 -2.802 1.145 1.001
H23 -2.301 0.160 2.366
H24 -4.530 -1.056 1.712
H25 -4.421 -2.180 0.327
H26 -4.702 -0.444 0.076
H27 0.798 -1.431 -0.040
H28 2.663 -2.375 -1.384
H29 2.519 1.021 -3.981
H30 0.620 1.948 -2.649

CC(=O)/N=C\CN

Bonds of each atom but hydrogen, with their lengths:
C1: C2 1.501, H8 1.089, H9 1.087, H10 1.084
C2: C1 1.501, O3 1.214, N4 1.402
O3: C2 1.214
N4: C2 1.402, C5 1.264
C5: N4 1.264, C6 1.504, H11 1.089
C6: C5 1.504, N7 1.449, H12 1.099, H13 1.092
N7: C6 1.449, H14 1.010, H15 1.011

Double bonds: C2=O3, N4=C5

Angles: C1–C2–O3 124°, C1–C2–N4 114°, O3–C2–N4 121°, C2–N4–C5 125°, N4–C5–C6 129°, C5–C6–N7 114°

atom x y z
C1 -1.989 -0.525 -0.844
C2 -0.784 -1.080 -0.142
O3 -0.826 -1.666 0.920
N4 0.395 -1.029 -0.899
C5 1.387 -0.290 -0.638
C6 1.520 0.757 0.433
N7 0.270 1.071 1.096
H8 -2.225 -1.157 -1.699
H9 -1.778 0.477 -1.209
H10 -2.827 -0.511 -0.156
H11 2.272 -0.417 -1.260
H12 2.326 0.420 1.099
H13 1.894 1.659 -0.055
H14 0.350 1.943 1.599
H15 0.015 0.350 1.757